Calculated bonds broken and formed (gas phase, 298.15 K, bond dissociation enthalpies in kJ/mol, machine-learned potential, ±2 kJ/mol)

CC(C)(C)COC(=O)C(O)Br + [H][H] -> O=CC(O)Br + CC(C)(C)CO; broken C-O in CC(C)(C)COC(=O)C(O)Br 429.7, H-H in [H][H] 435.4; formed C-H in O=CC(O)Br 391.7, O-H in CC(C)(C)CO 435.0; ΔH 865.1 - 826.7 = 38.4 kJ/mol

CC(C)(C)COC(=O)C(O)C(=O)O + CCl -> CCOC(=O)C(O)C(=O)O + CC(C)(C)Cl; broken C-C in CC(C)(C)COC(=O)C(O)C(=O)O 377.3, C-Cl in CCl 349.7; formed C-C in CCOC(=O)C(O)C(=O)O 384.9, C-Cl in CC(C)(C)Cl 357.3; ΔH 727.0 - 742.2 = -15.2 kJ/mol

CC(C)(C)COC(=O)C(O)C=O + [H][H] -> C + CC(C)COC(=O)C(O)C=O; broken C-C in CC(C)(C)COC(=O)C(O)C=O 369.5, H-H in [H][H] 435.4; formed C-H in C 438.0, C-H in CC(C)COC(=O)C(O)C=O 408.2; ΔH 804.9 - 846.2 = -41.3 kJ/mol